**Calculated conformers (isolated molecules, atoms numbered as in the SMILES, hydrogens last, ±0.4 kJ/mol)**

C1CO[C@H]2CCN[C@@H]2OC1

| conformer | shape | ΔE (kJ/mol) |
| --- | --- | --- |
| 1 | differs in other angles | 0.0 |
| 2 | differs in other angles | 5.2 |

C#C[C@H]1C[C@@H](S)OC1=O

| conformer | shape | ΔE (kJ/mol) |
| --- | --- | --- |
| 1 | C4-C5-S6-H15 -170° | 0.0 |
| 2 | C4-C5-S6-H15 45° | 0.3 |
| 3 | C4-C5-S6-H15 48° | 1.2 |
| 4 | C4-C5-S6-H15 -178° | 2.0 |
| 5 | C4-C5-S6-H15 -68° | 11.0 |

CC(=O)Nc1cc(-c2ccc(F)cc2)no1

| conformer | shape | ΔE (kJ/mol) |
| --- | --- | --- |
| 1 | C1-C2-N4-C5 179°; C2-N4-C5-C6 0°; C6-C7-C8-C9 0° | 0.0 |
| 2 | C1-C2-N4-C5 -1°; C2-N4-C5-C6 0°; C6-C7-C8-C9 -172° | 12.0 |
| 3 | C1-C2-N4-C5 0°; C2-N4-C5-C6 -180°; C6-C7-C8-C9 180° | 15.2 |
| 4 | C1-C2-N4-C5 178°; C2-N4-C5-C6 -179°; C6-C7-C8-C9 180° | 28.1 |

C=CNS(=O)(=O)c1cc(O)nnn1

| conformer | shape | ΔE (kJ/mol) |
| --- | --- | --- |
| 1 | C1-C2-N3-S4 146°; C2-N3-S4-O5 175°; N3-S4-C7-C8 134°; C8-C9-O10-H19 -180° | 0.0 |
| 2 | C1-C2-N3-S4 -167°; C2-N3-S4-O5 -36°; N3-S4-C7-C8 125°; C8-C9-O10-H19 180° | 4.3 |
| 3 | C1-C2-N3-S4 31°; C2-N3-S4-O5 -54°; N3-S4-C7-C8 -135°; C8-C9-O10-H19 180° | 5.7 |

C#Cc1cscc1S

| conformer | shape | ΔE (kJ/mol) |
| --- | --- | --- |
| 1 | C6-C7-S8-H12 178° | 0.0 |
| 2 | C6-C7-S8-H12 -1° | 4.7 |

NC(=O)[C@H]1C=C1C=O

| conformer | shape | ΔE (kJ/mol) |
| --- | --- | --- |
| 1 | H9-N1-C2-O3 -10°; N1-C2-C4-C5 159°; C5-C6-C7-O8 177° | 0.0 |
| 2 | H9-N1-C2-O3 7°; N1-C2-C4-C5 -82°; C5-C6-C7-O8 140°; hydrogen bond N1-H···O8 2.27 Å | 5.1 |
| 3 | H9-N1-C2-O3 4°; N1-C2-C4-C5 146°; C5-C6-C7-O8 -30° | 5.5 |